**Calculated heats of reaction (gas phase, 298.15 K, ±3 kJ/mol)**

reaction	type	heat of reaction (kJ/mol)	Gibbs energy of reaction (kJ/mol)
COP(=O)(O)OCC1CO1 + O (water) -> COP(=O)(O)O (methyl phosphate) + OCC1CO1 (hydroxymethyloxirane)	hydrolysis of the phosphate	17.4	6.2
COP(=O)(O)OCC1CO1 + ClCl (chlorine) -> COP(=O)(O)OCC1(Cl)CO1 + Cl (hydrogen chloride)	chlorination of a saturated carbon	-122.3	-119.7
O=P(O)(O)OCC(O)O + C (methane) -> CCOP(=O)(O)O + OCO	exchange of groups with methane	45.6	28.4
O=P(O)(O)OCC(O)O + C (methane) -> CC(O)O + COP(=O)(O)O (methyl phosphate)	exchange of groups with methane	35.7	16.9
NC(=O)c1cccc(C(N)=O)c1 + O[N+](=O)[O-] (nitric acid) -> NC(=O)c1ccc([N+](=O)[O-])c(C(N)=O)c1 + O (water)	nitration of the aromatic ring with nitric acid	-98.3	-92.2
NC(=O)c1cccc(C(N)=O)c1 + C (methane) -> Cc1cccc(C(N)=O)c1 + NC=O (formamide)	exchange of groups with methane	35.0	21.8
COc1nc2ncnc(Cl)c2nc1CCO -> COc1nc2ncnc(Cl)c2nc1CC=O + [H][H] (hydrogen)	loss of hydrogen from the alcohol	84.9	46.5
COc1nc2ncnc(Cl)c2nc1CCO + ClCl (chlorine) -> COc1nc2nc(Cl)nc(Cl)c2nc1CCO + Cl (hydrogen chloride)	chlorination of the aromatic ring	-121.2	-118.6
O=C1CCCC1c1ccc([N+](=O)[O-])cc1 + ClCl (chlorine) -> O=C1CCCC1c1ccc([N+](=O)[O-])cc1Cl + Cl (hydrogen chloride)	chlorination of the aromatic ring	-119.1	-116.4
O=C1CCCC1c1ccc([N+](=O)[O-])cc1 + ClCl (chlorine) -> O=C1CCCC1c1ccc([N+](=O)[O-])c(Cl)c1 + Cl (hydrogen chloride)	chlorination of the aromatic ring	-93.8	-91.2
CC(=O)Oc1cc(=O)[nH]c(=O)[nH]1 + ClCl (chlorine) -> O=C(CCl)Oc1cc(=O)[nH]c(=O)[nH]1 + Cl (hydrogen chloride)	chlorination of a saturated carbon	-88.9	-85.5
CC(=O)Oc1cc(=O)[nH]c(=O)[nH]1 + ClCl (chlorine) -> CC(=O)Oc1[nH]c(=O)[nH]c(=O)c1Cl + Cl (hydrogen chloride)	chlorination of the aromatic ring	-98.4	-97.1